# Calculated deprotonation enthalpies (isolated molecules, 298.15 K, ±2 kJ/mol)

## C#CCN(C)C(=O)CNC(C)=O

ion formed: atom | deprotonation enthalpy (kJ/mol)
C#CCN(C)C(=O)C[N-]C(C)=O: N | 1472
C#CCN(C)C(=O)[CH-]NC(C)=O: C | 1504
[C-]#CCN(C)C(=O)CNC(C)=O: C | 1506
C#CCN(C)C(=O)CNC([CH2-])=O: C | 1540

## COC(=O)C1CCC(=O)C(SC)C1

COC(=O)C1CCC(=O)[C-](SC)C1: C | 1480
COC(=O)C1C[CH-]C(=O)C(SC)C1: C | 1503
COC(=O)[C-]1CCC(=O)C(SC)C1: C | 1514

## COC(=O)C1COC(C(=O)O)C1

COC(=O)C1COC(C(=O)[O-])C1: O | 1416
COC(=O)[C-]1COC(C(=O)O)C1: C | 1488
COC(=O)C1CO[C-](C(=O)O)C1: C | 1539

## C=CCC=CC(=O)OCC(=O)OC

C=CCC=CC(=O)O[CH-]C(=O)OC: C | 1523